# Computed enthalpies of homolysis (gas phase, 298.15 K, some bonds left out, machine-learned potential, ±0.5 kcal/mol)

## O=C(O)c1ccnc(C(=O)O)c1

bond	radicals formed	enthalpy of homolysis (kcal/mol)
C-C	O=C(O)c1c[c]ncc1 + O=[C]O	102.2
C-C	O=[C]O + O=C(O)c1c[c]ccn1	104.3
C-H	O=C(O)c1c[c]nc(C(=O)O)c1 + [H] (hydrogen atom)	109.8
C-O	O=[C]c1ccnc(C(=O)O)c1 + [OH] (hydroxyl radical)	111.0
O-H	[O]C(=O)c1ccnc(C(=O)O)c1 + [H] (hydrogen atom)	111.5
C-O	O=[C]c1cc(C(=O)O)ccn1 + [OH] (hydroxyl radical)	112.7
O-H	[O]C(=O)c1cc(C(=O)O)ccn1 + [H] (hydrogen atom)	112.8
C-H	O=C(O)c1[c]cnc(C(=O)O)c1 + [H] (hydrogen atom)	115.9
C-H	O=C(O)c1[c]c(C(=O)O)ncc1 + [H] (hydrogen atom)	117.1

## C=Cc1nnc(OC)c(OC)c1OC

bond	radicals formed	enthalpy of homolysis (kcal/mol)
C-O	C=Cc1nnc(OC)c([O])c1OC + [CH3] (methyl radical)	58.7
C-O	C=Cc1nnc(OC)c(OC)c1[O] + [CH3] (methyl radical)	62.9
C-O	C=Cc1nnc([O])c(OC)c1OC + [CH3] (methyl radical)	66.9
C-O	C=Cc1[c]c(OC)c(OC)nn1 + C[O] (methoxy radical)	93.5
C-O	C=Cc1nnc(OC)[c]c1OC + C[O] (methoxy radical)	93.9
C-H	[CH2]Oc1c(OC)nnc(C=C)c1OC + [H] (hydrogen atom)	97.9
C-H	[CH2]Oc1c(C=C)nnc(OC)c1OC + [H] (hydrogen atom)	98.2
C-H	[CH2]Oc1nnc(C=C)c(OC)c1OC + [H] (hydrogen atom)	99.1
C-O	C=Cc1nn[c]c(OC)c1OC + C[O] (methoxy radical)	99.8
C-H	C=[C]c1nnc(OC)c(OC)c1OC + [H] (hydrogen atom)	106.7
C-C	[CH]=C (vinyl radical) + COc1[c]nnc(OC)c1OC	110.4
C-H	[CH]=Cc1nnc(OC)c(OC)c1OC + [H] (hydrogen atom)	112.1

## CC(=O)NC1CCCC(Br)C1

bond	radicals formed	enthalpy of homolysis (kcal/mol)
C-Br	CC(=O)NC1C[CH]CCC1 + [Br] (bromine atom)	71.8
C-C	[CH3] (methyl radical) + O=[C]NC1CCCC(Br)C1	88.6
C-H	CC(=O)N[C]1CCCC(Br)C1 + [H] (hydrogen atom)	95.4
C-N	CC([NH])=O + BrC1C[CH]CCC1	96.0
C-H	CC(=O)NC1[CH]C(Br)CCC1 + [H] (hydrogen atom)	96.3
C-N	C[C]=O (acetyl radical) + [NH]C1CCCC(Br)C1	96.7
C-H	CC(=O)NC1CCC[C](Br)C1 + [H] (hydrogen atom)	97.8
C-H	[CH2]C(=O)NC1CCCC(Br)C1 + [H] (hydrogen atom)	98.5
C-H	CC(=O)NC1C[CH]CC(Br)C1 + [H] (hydrogen atom)	99.2
C-H	CC(=O)NC1[CH]CCC(Br)C1 + [H] (hydrogen atom)	99.9
N-H	CC(=O)[N]C1CCCC(Br)C1 + [H] (hydrogen atom)	107.5

## C=CN1CC(OC)CC1=O

bond	radicals formed	enthalpy of homolysis (kcal/mol)
C-O	C=CN1C[CH]CC1=O + C[O] (methoxy radical)	84.4
C-O	C=CN1CC([O])CC1=O + [CH3] (methyl radical)	84.6
C-H	C=CN1[CH]C(OC)CC1=O + [H] (hydrogen atom)	93.4
C-H	C=CN1C[C](OC)CC1=O + [H] (hydrogen atom)	94.9
C-H	[CH2]OC1CC(=O)N(C=C)C1 + [H] (hydrogen atom)	96.0
C-H	C=CN1CC(OC)[CH]C1=O + [H] (hydrogen atom)	96.0
C-N	[CH]=C (vinyl radical) + COC1C[N]C(=O)C1	110.3
C-H	C=[C]N1CC(OC)CC1=O + [H] (hydrogen atom)	111.7
C-H	[CH]=CN1CC(OC)CC1=O + [H] (hydrogen atom)	112.8

## C=CC(N)C(=O)OCCc1ccccc1

bond	radicals formed	enthalpy of homolysis (kcal/mol)
C-N	C=C[CH]C(=O)OCCc1ccccc1 + [NH2] (amino radical)	67.7
C-H	C=C[C](N)C(=O)OCCc1ccccc1 + [H] (hydrogen atom)	70.5
C-C	C=C[CH]N + O=[C]OCCc1ccccc1	71.0
C-C	[CH2]OC(=O)C(N)C=C + [CH2]c1ccccc1 (benzyl radical)	78.9
C-C	[CH]=C (vinyl radical) + N[CH]C(=O)OCCc1ccccc1	80.9
C-H	C=CC(N)C(=O)OC[CH]c1ccccc1 + [H] (hydrogen atom)	89.6
C-H	C=CC(N)C(=O)O[CH]Cc1ccccc1 + [H] (hydrogen atom)	99.6
C-O	C=CC(N)[C]=O + [O]CCc1ccccc1	99.8
N-H	C=CC([NH])C(=O)OCCc1ccccc1 + [H] (hydrogen atom)	102.1
C-C	[CH2]COC(=O)C(N)C=C + [c]1ccccc1 (phenyl radical)	104.0
C-H	C=[C]C(N)C(=O)OCCc1ccccc1 + [H] (hydrogen atom)	109.1
C-H	[CH]=CC(N)C(=O)OCCc1ccccc1 + [H] (hydrogen atom)	111.8
C-H	C=CC(N)C(=O)OCCc1[c]cccc1 + [H] (hydrogen atom)	112.6
C-H	C=CC(N)C(=O)OCCc1c[c]ccc1 + [H] (hydrogen atom)	112.6
C-H	C=CC(N)C(=O)OCCc1cc[c]cc1 + [H] (hydrogen atom)	112.9

## OCCNc1ccccc1

bond	radicals formed	enthalpy of homolysis (kcal/mol)
C-N	[CH2]CO + [NH]c1ccccc1	74.2
C-C	[CH2]O + [CH2]Nc1ccccc1	78.8
N-H	OCC[N]c1ccccc1 + [H] (hydrogen atom)	86.9
C-H	OC[CH]Nc1ccccc1 + [H] (hydrogen atom)	89.7
C-H	O[CH]CNc1ccccc1 + [H] (hydrogen atom)	93.8
C-O	[OH] (hydroxyl radical) + [CH2]CNc1ccccc1	95.4
C-N	[NH]CCO + [c]1ccccc1 (phenyl radical)	99.5
O-H	[O]CCNc1ccccc1 + [H] (hydrogen atom)	105.3
C-H	OCCNc1[c]cccc1 + [H] (hydrogen atom)	112.1
C-H	OCCNc1c[c]ccc1 + [H] (hydrogen atom)	112.2
C-H	OCCNc1cc[c]cc1 + [H] (hydrogen atom)	113.7

## COCOC(=O)C(N)NC(C)=O

bond	radicals formed	enthalpy of homolysis (kcal/mol)
C-N	COCOC(=O)[CH]NC(C)=O + [NH2] (amino radical)	70.7
C-H	COCOC(=O)[C](N)NC(C)=O + [H] (hydrogen atom)	72.8
C-N	COCOC(=O)[CH]N + CC([NH])=O	77.5
C-O	[CH3] (methyl radical) + CC(=O)NC(N)C(=O)OC[O]	81.5
C-C	COCO[C]=O + CC(=O)N[CH]N	83.6
C-O	C[O] (methoxy radical) + [CH2]OC(=O)C(N)NC(C)=O	87.7
C-C	COCOC(=O)C(N)N[C]=O + [CH3] (methyl radical)	88.1
C-O	[CH2]OC + CC(=O)NC(N)C([O])=O	89.6
C-N	COCOC(=O)C([NH])N + C[C]=O (acetyl radical)	96.1
C-O	COC[O] + CC(=O)NC(N)[C]=O	96.6
C-H	CO[CH]OC(=O)C(N)NC(C)=O + [H] (hydrogen atom)	97.2
C-H	[CH2]OCOC(=O)C(N)NC(C)=O + [H] (hydrogen atom)	98.3
C-H	[CH2]C(=O)NC(N)C(=O)OCOC + [H] (hydrogen atom)	98.6
N-H	COCOC(=O)C([NH])NC(C)=O + [H] (hydrogen atom)	100.3
N-H	COCOC(=O)C(N)[N]C(C)=O + [H] (hydrogen atom)	108.7

## C#Cc1c[nH]c(C#C)n1

bond	radicals formed	enthalpy of homolysis (kcal/mol)
N-H	C#CC1=C[N]C(C#C)=N1 + [H] (hydrogen atom)	91.4
C-H	C#Cc1[c][nH]c(C#C)n1 + [H] (hydrogen atom)	121.1
C-H	[C]#Cc1nc(C#C)c[nH]1 + [H] (hydrogen atom)	128.3
C-H	[C]#Cc1c[nH]c(C#C)n1 + [H] (hydrogen atom)	129.3
C-C	C#Cc1c[nH][c]n1 + [C]#C	142.9
C-C	[C]#C + C#Cc1n[c]c[nH]1	143.9